Computed isomers (gas phase, 298.15 K)

C13H14O (±0.2 kcal/mol):

| isomer | relative enthalpy (kcal/mol) |
| --- | --- |
| CC(=O)/C=C/C=C/Cc1ccccc1 | 0.0 |
| CC(=O)/C=C/C=C\Cc1ccccc1 | 1.5 |
| CC(=O)/C=C\C=C\Cc1ccccc1 | 2.0 |
| CC(=O)/C=C\C=C/Cc1ccccc1 | 3.9 |

C5H8O3S2 (±0.5 kcal/mol):

| isomer | relative enthalpy (kcal/mol) |
| --- | --- |
| COC(=O)CC(=O)SCS | 0.0 |
| C[S@](=O)[C@@H]1COC(=O)[C@H]1S | 17.4 |
| CS(=O)(=O)/C=C\[C@H](S)C=O | 34.5 |

C9H15NO (±0.2 kcal/mol):

| isomer | relative enthalpy (kcal/mol) |
| --- | --- |
| C=CCCN(C)/C=C/[C@H]1CO1 | 0.0 |
| C=CCCN(C)/C=C\[C@H]1CO1 | 3.6 |

C14H20BrN3O2 (±0.3 kcal/mol):

| isomer | relative enthalpy (kcal/mol) |
| --- | --- |
| CO[C@]1(/C=C(/Br)c2cnno2)CCN[C@H]2CCCC[C@@H]21 | 0.0 |
| CO[C@]1(/C=C(/Br)c2cnno2)CCN[C@H]2CCCC[C@H]21 | 0.1 |
| CO[C@]1(/C=C(/Br)c2cnno2)CCN[C@@H]2CCCC[C@H]21 | 0.4 |
| CO[C@]1(/C=C(/Br)c2cnno2)CCN[C@@H]2CCCC[C@@H]21 | 2.0 |